Effects of one substituent, calculated (gas phase, 298.15 K, ±2 kJ/mol)

Bond dissociation enthalpy:

substituent,molecule,product,bond dissociation enthalpy (kJ/mol)
trifluoromethyl,NC(CC(F)(F)F)CC(F)(F)F,[NH]C(CC(F)(F)F)CC(F)(F)F + [H],428
tert-butyl,CC(C)(C)CC(N)CC(F)(F)F,CC(C)(C)CC([NH])CC(F)(F)F + [H],422
aminomethyl,NCCC(N)CC(F)(F)F,[NH]C(CCN)CC(F)(F)F + [H],422
dimethylamino,CN(C)CC(N)CC(F)(F)F,CN(C)CC([NH])CC(F)(F)F + [H],426
nitro,NC(C[N+](=O)[O-])CC(F)(F)F,[NH]C(C[N+](=O)[O-])CC(F)(F)F + [H],434
carbamoyl,NC(=O)CC(N)CC(F)(F)F,[NH]C(CC(N)=O)CC(F)(F)F + [H],430
methylsulfonyl,CS(=O)(=O)CC(N)CC(F)(F)F,CS(=O)(=O)CC([NH])CC(F)(F)F + [H],428
fluoro,NC(CF)CC(F)(F)F,[NH]C(CF)CC(F)(F)F + [H],426

substituent,molecule,product,bond dissociation enthalpy (kJ/mol)
methoxy,COC1CCN(C)C(=O)C1,CO[C]1CCN(C)C(=O)C1 + [H],399
bromo,CN1CCC(Br)CC1=O,CN1CC[C](Br)CC1=O + [H],409
acetyl,CC(=O)C1CCN(C)C(=O)C1,CC(=O)[C]1CCN(C)C(=O)C1 + [H],371
isopropyl,CC(C)C1CCN(C)C(=O)C1,CC(C)[C]1CCN(C)C(=O)C1 + [H],407
formyl,CN1CCC(C=O)CC1=O,CN1CC[C](C=O)CC1=O + [H],363
fluoro,CN1CCC(F)CC1=O,CN1CC[C](F)CC1=O + [H],415
methoxycarbonyl,COC(=O)C1CCN(C)C(=O)C1,COC(=O)[C]1CCN(C)C(=O)C1 + [H],380
ethynyl,C#CC1CCN(C)C(=O)C1,C#C[C]1CCN(C)C(=O)C1 + [H],365

Deprotonation enthalpy:

substituent,molecule,product,deprotonation enthalpy (kJ/mol)
amino,NC1CC(=O)N(c2ccccc2)C1,NC1[CH-]C(=O)N(c2ccccc2)C1,1513
tert-butyl,CC(C)(C)C1CC(=O)N(c2ccccc2)C1,CC(C)(C)C1[CH-]C(=O)N(c2ccccc2)C1,1519
methylsulfonyl,CS(=O)(=O)C1CC(=O)N(c2ccccc2)C1,CS(=O)(=O)C1[CH-]C(=O)N(c2ccccc2)C1,1451
carbamoyl,NC(=O)C1CC(=O)N(c2ccccc2)C1,NC(=O)C1[CH-]C(=O)N(c2ccccc2)C1,1484
ethyl,CCC1CC(=O)N(c2ccccc2)C1,CCC1[CH-]C(=O)N(c2ccccc2)C1,1528
methylthio,CSC1CC(=O)N(c2ccccc2)C1,CSC1[CH-]C(=O)N(c2ccccc2)C1,1489
vinyl,C=CC1CC(=O)N(c2ccccc2)C1,C=CC1[CH-]C(=O)N(c2ccccc2)C1,1520
phenyl,O=C1CC(c2ccccc2)CN1c1ccccc1,O=C1[CH-]C(c2ccccc2)CN1c1ccccc1,1512